Calculated enthalpies of homolysis of N#CCCc1ccc([N+](=O)[O-])cc1 (gas phase, 298.15 K, ±0.02 eV)

{"bond": "C-C", "radicals_formed": "[CH2]C#N + [CH2]c1ccc([N+](=O)[O-])cc1", "enthalpy_of_homolysis_ev": 3.028}
{"bond": "C-N", "radicals_formed": "N#CCCc1cc[c]cc1 + O=[N+][O-]", "enthalpy_of_homolysis_ev": 3.190}
{"bond": "C-H", "radicals_formed": "N#CC[CH]c1ccc([N+](=O)[O-])cc1 + hydrogen atom ([H])", "enthalpy_of_homolysis_ev": 3.864}
{"bond": "C-H", "radicals_formed": "N#C[CH]Cc1ccc([N+](=O)[O-])cc1 + hydrogen atom ([H])", "enthalpy_of_homolysis_ev": 4.065}
{"bond": "C-C", "radicals_formed": "[CH2]CC#N + O=[N+]([O-])c1cc[c]cc1", "enthalpy_of_homolysis_ev": 4.516}
{"bond": "C-H", "radicals_formed": "N#CCCc1[c]cc([N+](=O)[O-])cc1 + hydrogen atom ([H])", "enthalpy_of_homolysis_ev": 4.910}
{"bond": "C-H", "radicals_formed": "N#CCCc1c[c]c([N+](=O)[O-])cc1 + hydrogen atom ([H])", "enthalpy_of_homolysis_ev": 5.014}
{"bond": "C-C", "radicals_formed": "[C]#N + [CH2]Cc1ccc([N+](=O)[O-])cc1", "enthalpy_of_homolysis_ev": 5.224}